Conformers (calculated, isolated molecules, atoms numbered as in the SMILES, hydrogens last, ±0.1 kcal/mol)

**CC(=O)c1ccccc1Sc1ccccc1C(F)F**

| conformer | shape | energy above the lowest (kcal/mol) |
| --- | --- | --- |
| 1 | C1-C2-C4-C5 -8°; C8-C9-S10-C11 9°; C9-S10-C11-C12 -99°; C15-C16-C17-F18 -21° | 0.00 |
| 2 | C1-C2-C4-C5 56°; C8-C9-S10-C11 -130°; C9-S10-C11-C12 51°; C15-C16-C17-F18 -8° | 0.77 |
| 3 | C1-C2-C4-C5 60°; C8-C9-S10-C11 -133°; C9-S10-C11-C12 -120°; C15-C16-C17-F18 -36° | 2.14 |
| 4 | C1-C2-C4-C5 137°; C8-C9-S10-C11 120°; C9-S10-C11-C12 -21°; C15-C16-C17-F18 93° | 2.60 |
| 5 | C1-C2-C4-C5 121°; C8-C9-S10-C11 77°; C9-S10-C11-C12 66°; C15-C16-C17-F18 -95° | 3.66 |

**CC#CCSSCC#N**

| conformer | shape | energy above the lowest (kcal/mol) |
| --- | --- | --- |
| 1 | C3-C4-S5-S6 -62°; C4-S5-S6-C7 88°; S5-S6-C7-C8 -123° | 0.00 |
| 2 | C3-C4-S5-S6 175°; C4-S5-S6-C7 91°; S5-S6-C7-C8 -66° | 0.19 |
| 3 | C3-C4-S5-S6 61°; C4-S5-S6-C7 92°; S5-S6-C7-C8 -63° | 0.37 |
| 4 | C3-C4-S5-S6 -69°; C4-S5-S6-C7 87°; S5-S6-C7-C8 63° | 0.47 |
| 5 | C3-C4-S5-S6 -62°; C4-S5-S6-C7 91°; S5-S6-C7-C8 -178° | 0.76 |

16
CC#CCSSCC#N conformer 1, 0.00 kcal/mol
C -2.295 0.021 -0.983
C -0.957 -0.558 -0.952
C 0.154 -1.031 -0.942
C 1.511 -1.548 -0.923
S 2.325 -1.368 0.704
S 2.359 0.636 0.968
C 0.749 0.976 1.781
C -0.048 1.933 1.025
N -0.680 2.702 0.437
H -2.860 -0.372 -1.826
H -2.839 -0.215 -0.070
H -2.234 1.103 -1.071
H 1.532 -2.622 -1.113
H 2.131 -1.054 -1.669
H 0.217 0.031 1.854
H 0.936 1.367 2.779

16
CC#CCSSCC#N conformer 2, 0.19 kcal/mol
C 3.195 1.937 1.442
C 2.108 1.016 1.131
C 1.203 0.256 0.889
C 0.127 -0.650 0.521
S 0.174 -0.812 -1.307
S -1.236 -2.220 -1.673
C -2.742 -1.223 -1.926
C -3.160 -0.534 -0.712
N -3.457 0.012 0.263
H 2.814 2.830 1.932
H 3.708 2.241 0.531
H 3.922 1.467 2.101
H 0.272 -1.639 0.949
H -0.842 -0.260 0.820
H -3.518 -1.920 -2.242
H -2.568 -0.501 -2.719

16
CC#CCSSCC#N conformer 3, 0.37 kcal/mol
C 1.634 -2.802 1.473
C 0.674 -2.055 0.667
C -0.117 -1.444 -0.008
C -1.058 -0.679 -0.806
S -2.040 0.509 0.186
S -0.632 1.736 0.968
C -0.545 3.072 -0.269
C -0.091 2.595 -1.569
N 0.251 2.183 -2.594
H 2.089 -2.157 2.221
H 2.426 -3.207 0.846
H 1.146 -3.629 1.985
H -0.560 -0.141 -1.609
H -1.819 -1.325 -1.247
H 0.163 3.802 0.126
H -1.520 3.542 -0.370

16
CC#CCSSCC#N conformer 4, 0.47 kcal/mol
C -1.011 -0.258 2.542
C 0.010 -0.620 1.563
C 0.858 -0.903 0.752
C 1.884 -1.216 -0.230
S 1.987 0.001 -1.589
S 0.266 -0.323 -2.602
C -0.934 0.746 -1.736
C -0.604 2.161 -1.836
N -0.340 3.284 -1.906
H -1.510 -1.144 2.927
H -1.764 0.388 2.092
H -0.565 0.277 3.378
H 2.876 -1.194 0.225
H 1.730 -2.200 -0.668
H -0.992 0.447 -0.693
H -1.892 0.555 -2.219

**CS(=O)(=O)[C@@H]1C[C@@H]2CC[C@@H]3CC[C@@H]3[C@@H]([N+](=O)[O-])[C@@H]2N1**

| conformer | shape | energy above the lowest (kcal/mol) |
| --- | --- | --- |
| 1 | C1-S2-C5-C6 164°; C13-C14-N15-O16 65° | 0.00 |
| 2 | C1-S2-C5-C6 66°; C13-C14-N15-O16 67° | 1.40 |
| 3 | C1-S2-C5-C6 171°; C13-C14-N15-O16 -81° | 2.70 |
| 4 | C1-S2-C5-C6 63°; C13-C14-N15-O16 -84° | 3.76 |
| 5 | C1-S2-C5-C6 -174°; C13-C14-N15-O16 70° | 3.95 |

**CS(=O)(=O)[C@@H]1C[C@@H]2CC[C@@H]3CC[C@H]3[C@@H]([N+](=O)[O-])[C@@H]2N1**

| conformer | shape | energy above the lowest (kcal/mol) |
| --- | --- | --- |
| 1 | C1-S2-C5-C6 170°; C13-C14-N15-O16 -93° | 0.00 |
| 2 | C1-S2-C5-C6 173°; C13-C14-N15-O16 93° | 0.21 |
| 3 | C1-S2-C5-C6 62°; C13-C14-N15-O16 97° | 0.67 |
| 4 | C1-S2-C5-C6 -68°; C13-C14-N15-O16 98° | 1.34 |

**FC(F)(F)O/C=C/C=C/C=C\S**

| conformer | shape | energy above the lowest (kcal/mol) |
| --- | --- | --- |
| 1 | F1-C2-O5-C6 -180°; C2-O5-C6-C7 -180°; C6-C7-C8-C9 -180°; C8-C9-C10-C11 180°; C10-C11-S12-H19 -180° | 0.00 |
| 2 | F1-C2-O5-C6 -60°; C2-O5-C6-C7 -179°; C6-C7-C8-C9 -179°; C8-C9-C10-C11 -178°; C10-C11-S12-H19 3° | 0.62 |
| 3 | F1-C2-O5-C6 61°; C2-O5-C6-C7 -1°; C6-C7-C8-C9 -180°; C8-C9-C10-C11 180°; C10-C11-S12-H19 -179° | 1.27 |
| 4 | F1-C2-O5-C6 -179°; C2-O5-C6-C7 -169°; C6-C7-C8-C9 -179°; C8-C9-C10-C11 22°; C10-C11-S12-H19 168° | 2.52 |
| 5 | F1-C2-O5-C6 179°; C2-O5-C6-C7 -172°; C6-C7-C8-C9 32°; C8-C9-C10-C11 179°; C10-C11-S12-H19 -179° | 2.92 |

19
FC(F)(F)O/C=C/C=C/C=C\S conformer 1, 0.00 kcal/mol
F -2.562 -1.315 4.612
C -1.964 -0.367 3.922
F -2.820 0.642 3.748
F -0.946 0.111 4.640
O -1.558 -0.896 2.753
C -0.903 -0.026 1.897
C -0.469 -0.470 0.717
C 0.221 0.386 -0.219
C 0.663 -0.031 -1.422
C 1.353 0.826 -2.355
C 1.810 0.444 -3.560
S 1.631 -1.185 -4.188
H -0.782 0.987 2.250
H -0.639 -1.505 0.451
H 0.386 1.418 0.074
H 0.493 -1.064 -1.709
H 1.514 1.856 -2.062
H 2.318 1.146 -4.203
H 2.254 -0.957 -5.346

19
FC(F)(F)O/C=C/C=C/C=C\S conformer 2, 0.62 kcal/mol
F -4.490 1.144 0.403
C -3.691 2.191 0.192
F -3.453 2.743 1.383
F -4.326 3.064 -0.561
O -2.555 1.844 -0.443
C -1.755 0.928 0.219
C -0.602 0.548 -0.331
C 0.276 -0.403 0.308
C 1.453 -0.800 -0.217
C 2.318 -1.755 0.432
C 3.518 -2.189 0.005
S 4.424 -1.753 -1.423
H -2.127 0.570 1.168
H -0.315 0.968 -1.287
H -0.039 -0.811 1.263
H 1.752 -0.383 -1.171
H 1.960 -2.169 1.367
H 4.055 -2.919 0.594
H 3.599 -0.818 -1.901

19
FC(F)(F)O/C=C/C=C/C=C\S conformer 3, 1.27 kcal/mol
F -3.404 0.177 1.710
C -3.505 1.365 1.115
F -3.617 1.145 -0.194
F -4.610 1.949 1.536
O -2.477 2.183 1.416
C -1.187 1.822 1.077
C -0.773 0.708 0.465
C 0.630 0.504 0.184
C 1.115 -0.591 -0.434
C 2.519 -0.785 -0.712
C 3.044 -1.861 -1.323
S 2.085 -3.218 -1.886
H -0.513 2.604 1.388
H -1.467 -0.062 0.163
H 1.319 1.284 0.491
H 0.422 -1.369 -0.739
H 3.200 -0.001 -0.405
H 4.107 -1.930 -1.495
H 3.112 -3.927 -2.356

19
FC(F)(F)O/C=C/C=C/C=C\S conformer 4, 2.52 kcal/mol
F 2.438 2.648 3.843
C 2.312 2.251 2.594
F 3.414 1.586 2.243
F 2.241 3.325 1.807
O 1.207 1.486 2.511
C 0.930 0.964 1.258
C -0.251 0.388 1.037
C -0.587 -0.211 -0.236
C -1.786 -0.779 -0.477
C -2.219 -1.420 -1.704
C -1.471 -1.954 -2.687
S 0.278 -2.001 -2.734
H 1.723 1.036 0.528
H -0.979 0.362 1.837
H 0.166 -0.158 -1.012
H -2.523 -0.749 0.318
H -3.290 -1.512 -1.835
H -1.961 -2.402 -3.538
H 0.358 -2.860 -3.754

**C=CCOC/C=C/C#CC**

| conformer | shape | energy above the lowest (kcal/mol) |
| --- | --- | --- |
| 1 | C1-C2-C3-O4 127°; C2-C3-O4-C5 -70°; C3-O4-C5-C6 179°; O4-C5-C6-C7 -2° | 0.00 |
| 2 | C1-C2-C3-O4 0°; C2-C3-O4-C5 -179°; C3-O4-C5-C6 -70°; O4-C5-C6-C7 124° | 0.02 |
| 3 | C1-C2-C3-O4 7°; C2-C3-O4-C5 82°; C3-O4-C5-C6 -171°; O4-C5-C6-C7 2° | 0.23 |
| 4 | C1-C2-C3-O4 0°; C2-C3-O4-C5 -180°; C3-O4-C5-C6 176°; O4-C5-C6-C7 124° | 0.41 |